**Calculated vibrations (isolated molecules, harmonic)**

c1cnc2cscc2n1, C6H4N2S:

Vibrational wavenumbers, cm⁻¹: 183, 217, 399, 425, 492, 506, 564, 608, 613, 655, 776, 812, 816, 881, 882, 908, 953, 982, 1012, 1149, 1198, 1216, 1351, 1377, 1391, 1439, 1544, 1562, 1608, 3160, 3175, 3263, 3264
Zero-point energy: 236 kJ/mol
Entropy at 298.15 K (vibrations below 60 cm^-1 counted as 60): 329.5 J/(mol K)
Rotational constants (GHz): 3.772, 1.235, 0.930

c1cnc2n[nH]nc2c1, C5H4N4:

Vibrational wavenumbers, cm⁻¹: 226, 266, 442, 456, 554, 595, 647, 649, 725, 787, 794, 819, 928, 966, 986, 997, 1029, 1141, 1179, 1229, 1266, 1344, 1378, 1408, 1421, 1497, 1545, 1596, 1653, 3171, 3204, 3220, 3655
Zero-point energy: 250 kJ/mol
Entropy at 298.15 K (vibrations below 60 cm^-1 counted as 60): 321.4 J/(mol K)
Rotational constants (GHz): 4.060, 1.778, 1.236

c1cnc2nc(CCC[C@H]3CCC[C@H]4CCC[C@@H]34)nnc2c1, C18H24N4:

Vibrational wavenumbers, cm⁻¹: 20, 27, 43, 63, 75, 110, 124, 150, 180, 190, 202, 242, 274, 306, 317, 332, 353, 403, 418, 426, 459, 476, 491, 503, 515, 546, 556, 570, 610, 614, 667, 710, 735, 783, 792, 796, 804, 832, 846, 850, 865, 885, 906, 906, 909, 931, 939, 953, 971, 981, 986, 1008, 1021, 1027, 1040, 1050, 1059, 1067, 1073, 1078, 1086, 1116, 1123, 1144, 1154, 1161, 1192, 1195, 1226, 1230, 1244, 1251, 1264, 1268, 1282, 1288, 1295, 1303, 1320, 1330, 1331, 1334, 1347, 1360, 1372, 1376, 1381, 1383, 1391, 1396, 1398, 1407, 1410, 1417, 1476, 1484, 1487, 1490, 1492, 1493, 1495, 1498, 1501, 1508, 1523, 1572, 1600, 1646, 2998, 3005, 3010, 3011, 3018, 3019, 3039, 3041, 3046, 3048, 3052, 3056, 3062, 3063, 3066, 3073, 3081, 3089, 3089, 3111, 3111, 3167, 3202, 3217
Zero-point energy: 1051 kJ/mol
Entropy at 298.15 K (vibrations below 60 cm^-1 counted as 60): 573.2 J/(mol K)
Rotational constants (GHz): 0.379, 0.272, 0.215